**Reaction enthalpies from bond strengths, computed (gas phase, 298.15 K, bond dissociation enthalpies in kcal/mol, ±0.6 kcal/mol)**

C=Cc1ccnc(C(F)(F)F)n1 + OO (hydrogen peroxide) → C=C(O)c1ccnc(C(F)(F)F)n1 + O (water)
Broken: C-H in C=Cc1ccnc(C(F)(F)F)n1 107.2, O-O in OO (hydrogen peroxide) 50.1
Formed: C-O in C=C(O)c1ccnc(C(F)(F)F)n1 109.3, H-O in O (water) 118.6
ΔH = 157.3 - 227.9 = -70.6 kcal/mol